**Computed heats of reaction (isolated molecules, 298.15 K, machine-learned potential, ±2 kJ/mol)**

| reaction | heat of reaction (kJ/mol) | Gibbs energy of reaction (kJ/mol) |
| --- | --- | --- |
| O=P(O)(O)CCCCl + Cl → CCCP(=O)(O)O + ClCl | 119.7 | 116.7 |
| CCC + CP(=O)(O)O → CCCP(=O)(O)O + C | -6.2 | -0.6 |
| CN(C)C(Cl)P(=O)(O)O + Cl → CN(C)CP(=O)(O)O + ClCl | 129.6 | 129.2 |
| CN(CCl)CP(=O)(O)O + Cl → CN(C)CP(=O)(O)O + ClCl | 138.4 | 140.0 |
| O=C(CP(=O)(O)O)OCCl + Cl → COC(=O)CP(=O)(O)O + ClCl | 111.7 | 108.6 |
| COC(C)=O + CP(=O)(O)O → COC(=O)CP(=O)(O)O + C | -5.8 | 10.9 |
| COC(Cl)P(=O)(O)O + Cl → COCP(=O)(O)O + ClCl | 124.5 | 120.5 |
| O=P(O)(O)COCCl + Cl → COCP(=O)(O)O + ClCl | 129.5 | 126.3 |
| CP(CCl)CP(=O)(O)O + Cl → CP(C)CP(=O)(O)O + ClCl | 107.9 | 103.3 |
| CP(C)C(Cl)P(=O)(O)O + Cl → CP(C)CP(=O)(O)O + ClCl | 96.1 | 91.5 |
| N#CCC(Cl)P(=O)(O)O + Cl → N#CCCP(=O)(O)O + ClCl | 95.6 | 93.8 |
| C#N + CCCP(=O)(O)O → N#CCCP(=O)(O)O + C | -36.3 | -30.5 |
| CC#N + CP(=O)(O)O → N#CCP(=O)(O)O + C | 16.4 | 23.1 |
| NC(=O)CP(=O)(O)O → N#CCP(=O)(O)O + O | 99.2 | 49.1 |
| NC(=O)C(Cl)P(=O)(O)O + Cl → NC(=O)CP(=O)(O)O + ClCl | 100.9 | 95.8 |
| CCP(=O)(O)O + NC=O → NC(=O)CP(=O)(O)O + C | -45.8 | -30.7 |
| CCP(=O)(O)O + CN → NCCP(=O)(O)O + C | -36.5 | -20.3 |
| NC(Cl)CP(=O)(O)O + Cl → NCCP(=O)(O)O + ClCl | 141.5 | 139.2 |
| O=P(O)(O)C(Cl)B(O)O + Cl → O=P(O)(O)CB(O)O + ClCl | 89.8 | 87.9 |
| O=P(O)(O)C(Cl)Br + Cl → O=P(O)(O)CBr + ClCl | 91.9 | 88.1 |
| O=P(O)(O)CCl + Br → O=P(O)(O)CBr + Cl | -12.3 | -12.2 |
| CCP(=O)(O)O + FC(F)F → O=P(O)(O)CC(F)(F)F + C | -18.1 | -8.3 |
| O=P(O)(O)C(Cl)C(F)(F)F + Cl → O=P(O)(O)CC(F)(F)F + ClCl | 82.2 | 77.8 |